**Bond dissociation enthalpies (computed, gas phase, 298.15 K, some bonds left out, from a machine-learned potential, ±2 kJ/mol)**

**O=[N+]([O-])c1ccc(Cl)nc1**

{"bond": "C-Cl", "radicals_formed": "O=[N+]([O-])c1cc[c]nc1 + chlorine atom ([Cl])", "bond_dissociation_enthalpy_kj_per_mol": 389}
{"bond": "C-H", "radicals_formed": "O=[N+]([O-])c1[c]cc(Cl)nc1 + hydrogen atom ([H])", "bond_dissociation_enthalpy_kj_per_mol": 484}
{"bond": "C-H", "radicals_formed": "O=[N+]([O-])c1c[c]c(Cl)nc1 + hydrogen atom ([H])", "bond_dissociation_enthalpy_kj_per_mol": 482}
{"bond": "C-H", "radicals_formed": "O=[N+]([O-])c1[c]nc(Cl)cc1 + hydrogen atom ([H])", "bond_dissociation_enthalpy_kj_per_mol": 462}
{"bond": "C-N", "radicals_formed": "O=[N+][O-] + Clc1cc[c]cn1", "bond_dissociation_enthalpy_kj_per_mol": 301}

**C#CCC=CCOC(C=C)C(C)(C)C**

{"bond": "C-C", "radicals_formed": "[C]#C + [CH2]C=CCOC(C=C)C(C)(C)C", "bond_dissociation_enthalpy_kj_per_mol": 461}
{"bond": "C-C", "radicals_formed": "C#C[CH2] + [CH]=CCOC(C=C)C(C)(C)C", "bond_dissociation_enthalpy_kj_per_mol": 377}
{"bond": "C-C", "radicals_formed": "[CH]=CCC#C + [CH2]OC(C=C)C(C)(C)C", "bond_dissociation_enthalpy_kj_per_mol": 413}
{"bond": "C-O", "radicals_formed": "C#CCC=C[CH2] + C=CC([O])C(C)(C)C", "bond_dissociation_enthalpy_kj_per_mol": 303}
{"bond": "C-O", "radicals_formed": "C#CCC=CC[O] + C=C[CH]C(C)(C)C", "bond_dissociation_enthalpy_kj_per_mol": 305}
{"bond": "C-C", "radicals_formed": "C#CCC=CCO[CH]C(C)(C)C + vinyl radical ([CH]=C)", "bond_dissociation_enthalpy_kj_per_mol": 406}
{"bond": "C-C", "radicals_formed": "C#CCC=CCO[CH]C=C + tert-butyl radical (C[C](C)C)", "bond_dissociation_enthalpy_kj_per_mol": 298}
{"bond": "C-C", "radicals_formed": "C#CCC=CCOC(C=C)[C](C)C + methyl radical ([CH3])", "bond_dissociation_enthalpy_kj_per_mol": 368}
{"bond": "C-H", "radicals_formed": "[C]#CCC=CCOC(C=C)C(C)(C)C + hydrogen atom ([H])", "bond_dissociation_enthalpy_kj_per_mol": 558}
{"bond": "C-H", "radicals_formed": "C#C[CH]C=CCOC(C=C)C(C)(C)C + hydrogen atom ([H])", "bond_dissociation_enthalpy_kj_per_mol": 329}
{"bond": "C-H", "radicals_formed": "C#CC[C]=CCOC(C=C)C(C)(C)C + hydrogen atom ([H])", "bond_dissociation_enthalpy_kj_per_mol": 459}
{"bond": "C-H", "radicals_formed": "C#CCC=[C]COC(C=C)C(C)(C)C + hydrogen atom ([H])", "bond_dissociation_enthalpy_kj_per_mol": 460}
{"bond": "C-H", "radicals_formed": "C#CCC=C[CH]OC(C=C)C(C)(C)C + hydrogen atom ([H])", "bond_dissociation_enthalpy_kj_per_mol": 341}
{"bond": "C-H", "radicals_formed": "C#CCC=CCO[C](C=C)C(C)(C)C + hydrogen atom ([H])", "bond_dissociation_enthalpy_kj_per_mol": 352}
{"bond": "C-H", "radicals_formed": "C#CCC=CCOC([C]=C)C(C)(C)C + hydrogen atom ([H])", "bond_dissociation_enthalpy_kj_per_mol": 454}
{"bond": "C-H", "radicals_formed": "[CH]=CC(OCC=CCC#C)C(C)(C)C + hydrogen atom ([H])", "bond_dissociation_enthalpy_kj_per_mol": 466}
{"bond": "C-H", "radicals_formed": "C#CCC=CCOC(C=C)C([CH2])(C)C + hydrogen atom ([H])", "bond_dissociation_enthalpy_kj_per_mol": 429}

**NC(=O)COB(O)O**

{"bond": "C-N", "radicals_formed": "amino radical ([NH2]) + O=[C]COB(O)O", "bond_dissociation_enthalpy_kj_per_mol": 419}
{"bond": "C-C", "radicals_formed": "N[C]=O + [CH2]OB(O)O", "bond_dissociation_enthalpy_kj_per_mol": 358}
{"bond": "C-O", "radicals_formed": "[CH2]C(N)=O + [O]B(O)O", "bond_dissociation_enthalpy_kj_per_mol": 391}
{"bond": "B-O", "radicals_formed": "NC(=O)C[O] + O[B]O", "bond_dissociation_enthalpy_kj_per_mol": 565}
{"bond": "B-O", "radicals_formed": "NC(=O)CO[B]O + hydroxyl radical ([OH])", "bond_dissociation_enthalpy_kj_per_mol": 620}
{"bond": "N-H", "radicals_formed": "[NH]C(=O)COB(O)O + hydrogen atom ([H])", "bond_dissociation_enthalpy_kj_per_mol": 479}
{"bond": "C-H", "radicals_formed": "NC(=O)[CH]OB(O)O + hydrogen atom ([H])", "bond_dissociation_enthalpy_kj_per_mol": 376}
{"bond": "O-H", "radicals_formed": "NC(=O)COB([O])O + hydrogen atom ([H])", "bond_dissociation_enthalpy_kj_per_mol": 501}

**FCC1CN1**

{"bond": "C-F", "radicals_formed": "fluorine atom ([F]) + [CH2]C1CN1", "bond_dissociation_enthalpy_kj_per_mol": 457}
{"bond": "C-C", "radicals_formed": "[CH2]F + [CH]1CN1", "bond_dissociation_enthalpy_kj_per_mol": 410}
{"bond": "C-H", "radicals_formed": "F[CH]C1CN1 + hydrogen atom ([H])", "bond_dissociation_enthalpy_kj_per_mol": 408}
{"bond": "C-H", "radicals_formed": "FC[C]1CN1 + hydrogen atom ([H])", "bond_dissociation_enthalpy_kj_per_mol": 433}
{"bond": "C-H", "radicals_formed": "FCC1[CH]N1 + hydrogen atom ([H])", "bond_dissociation_enthalpy_kj_per_mol": 437}
{"bond": "N-H", "radicals_formed": "FCC1C[N]1 + hydrogen atom ([H])", "bond_dissociation_enthalpy_kj_per_mol": 399}

**O=[N+]([O-])c1cncc(F)c1**

{"bond": "C-F", "radicals_formed": "O=[N+]([O-])c1c[c]cnc1 + fluorine atom ([F])", "bond_dissociation_enthalpy_kj_per_mol": 522}
{"bond": "C-H", "radicals_formed": "O=[N+]([O-])c1[c]ncc(F)c1 + hydrogen atom ([H])", "bond_dissociation_enthalpy_kj_per_mol": 462}
{"bond": "C-H", "radicals_formed": "O=[N+]([O-])c1cn[c]c(F)c1 + hydrogen atom ([H])", "bond_dissociation_enthalpy_kj_per_mol": 457}
{"bond": "C-H", "radicals_formed": "O=[N+]([O-])c1[c]c(F)cnc1 + hydrogen atom ([H])", "bond_dissociation_enthalpy_kj_per_mol": 494}
{"bond": "C-N", "radicals_formed": "O=[N+][O-] + Fc1c[c]cnc1", "bond_dissociation_enthalpy_kj_per_mol": 294}

**CC(=O)NCCC(C)C(C)C**

{"bond": "C-C", "radicals_formed": "methyl radical ([CH3]) + CC(C)C(C)CCN[C]=O", "bond_dissociation_enthalpy_kj_per_mol": 369}
{"bond": "C-N", "radicals_formed": "acetyl radical (C[C]=O) + CC(C)C(C)CC[NH]", "bond_dissociation_enthalpy_kj_per_mol": 406}
{"bond": "C-N", "radicals_formed": "CC([NH])=O + [CH2]CC(C)C(C)C", "bond_dissociation_enthalpy_kj_per_mol": 402}
{"bond": "C-C", "radicals_formed": "[CH2]NC(C)=O + [CH2]C(C)C(C)C", "bond_dissociation_enthalpy_kj_per_mol": 347}
{"bond": "C-C", "radicals_formed": "[CH2]CNC(C)=O + C[CH]C(C)C", "bond_dissociation_enthalpy_kj_per_mol": 366}
{"bond": "C-C", "radicals_formed": "CC(=O)NCC[CH]C(C)C + methyl radical ([CH3])", "bond_dissociation_enthalpy_kj_per_mol": 364}
{"bond": "C-C", "radicals_formed": "C[CH]CCNC(C)=O + isopropyl radical (C[CH]C)", "bond_dissociation_enthalpy_kj_per_mol": 355}
{"bond": "C-C", "radicals_formed": "C[CH]C(C)CCNC(C)=O + methyl radical ([CH3])", "bond_dissociation_enthalpy_kj_per_mol": 364}
{"bond": "C-H", "radicals_formed": "[CH2]C(=O)NCCC(C)C(C)C + hydrogen atom ([H])", "bond_dissociation_enthalpy_kj_per_mol": 412}
{"bond": "N-H", "radicals_formed": "CC(=O)[N]CCC(C)C(C)C + hydrogen atom ([H])", "bond_dissociation_enthalpy_kj_per_mol": 447}
{"bond": "C-H", "radicals_formed": "CC(=O)N[CH]CC(C)C(C)C + hydrogen atom ([H])", "bond_dissociation_enthalpy_kj_per_mol": 395}
{"bond": "C-H", "radicals_formed": "CC(=O)NC[CH]C(C)C(C)C + hydrogen atom ([H])", "bond_dissociation_enthalpy_kj_per_mol": 412}
{"bond": "C-H", "radicals_formed": "C[C](CCNC(C)=O)C(C)C + hydrogen atom ([H])", "bond_dissociation_enthalpy_kj_per_mol": 401}
{"bond": "C-H", "radicals_formed": "[CH2]C(CCNC(C)=O)C(C)C + hydrogen atom ([H])", "bond_dissociation_enthalpy_kj_per_mol": 423}
{"bond": "C-H", "radicals_formed": "C[C](C)C(C)CCNC(C)=O + hydrogen atom ([H])", "bond_dissociation_enthalpy_kj_per_mol": 399}
{"bond": "C-H", "radicals_formed": "[CH2]C(C)C(C)CCNC(C)=O + hydrogen atom ([H])", "bond_dissociation_enthalpy_kj_per_mol": 423}

**CC(=O)ON1CCC(C(=O)O)CC1**

{"bond": "C-C", "radicals_formed": "methyl radical ([CH3]) + O=[C]ON1CCC(C(=O)O)CC1", "bond_dissociation_enthalpy_kj_per_mol": 385}
{"bond": "C-O", "radicals_formed": "acetyl radical (C[C]=O) + [O]N1CCC(C(=O)O)CC1", "bond_dissociation_enthalpy_kj_per_mol": 280}
{"bond": "N-O", "radicals_formed": "CC([O])=O + O=C(O)C1CC[N]CC1", "bond_dissociation_enthalpy_kj_per_mol": 231}
{"bond": "C-C", "radicals_formed": "CC(=O)ON1CC[CH]CC1 + O=[C]O", "bond_dissociation_enthalpy_kj_per_mol": 384}
{"bond": "C-O", "radicals_formed": "CC(=O)ON1CCC([C]=O)CC1 + hydroxyl radical ([OH])", "bond_dissociation_enthalpy_kj_per_mol": 457}
{"bond": "C-H", "radicals_formed": "[CH2]C(=O)ON1CCC(C(=O)O)CC1 + hydrogen atom ([H])", "bond_dissociation_enthalpy_kj_per_mol": 412}
{"bond": "C-H", "radicals_formed": "CC(=O)ON1[CH]CC(C(=O)O)CC1 + hydrogen atom ([H])", "bond_dissociation_enthalpy_kj_per_mol": 400}
{"bond": "C-H", "radicals_formed": "CC(=O)ON1C[CH]C(C(=O)O)CC1 + hydrogen atom ([H])", "bond_dissociation_enthalpy_kj_per_mol": 423}
{"bond": "C-H", "radicals_formed": "CC(=O)ON1CC[C](C(=O)O)CC1 + hydrogen atom ([H])", "bond_dissociation_enthalpy_kj_per_mol": 382}
{"bond": "O-H", "radicals_formed": "CC(=O)ON1CCC(C([O])=O)CC1 + hydrogen atom ([H])", "bond_dissociation_enthalpy_kj_per_mol": 457}

**C1CSC2SCNCC2C1**

{"bond": "C-H", "radicals_formed": "[CH]1CSC2SCNCC2C1 + hydrogen atom ([H])", "bond_dissociation_enthalpy_kj_per_mol": 411}
{"bond": "C-H", "radicals_formed": "[CH]1CCC2CNCSC2S1 + hydrogen atom ([H])", "bond_dissociation_enthalpy_kj_per_mol": 391}
{"bond": "C-H", "radicals_formed": "C1CS[C]2SCNCC2C1 + hydrogen atom ([H])", "bond_dissociation_enthalpy_kj_per_mol": 370}
{"bond": "C-H", "radicals_formed": "[CH]1NCC2CCCSC2S1 + hydrogen atom ([H])", "bond_dissociation_enthalpy_kj_per_mol": 375}
{"bond": "N-H", "radicals_formed": "C1CSC2SC[N]CC2C1 + hydrogen atom ([H])", "bond_dissociation_enthalpy_kj_per_mol": 399}
{"bond": "C-H", "radicals_formed": "[CH]1NCSC2SCCCC12 + hydrogen atom ([H])", "bond_dissociation_enthalpy_kj_per_mol": 396}
{"bond": "C-H", "radicals_formed": "C1CSC2SCNC[C]2C1 + hydrogen atom ([H])", "bond_dissociation_enthalpy_kj_per_mol": 403}